Electron affinities of radicals, computed (isolated molecules, 298.15 K, ±0.018 eV)

| radical | anion | electron affinity (eV) |
| --- | --- | --- |
| OC(CF)C[S] | OC(CF)C[S-] | 2.640 |